## Calculated molecules in contact (gas phase, best geometry found, against the relaxed molecules far apart, machine-learned potential, ±0.004 eV)

{"pair": "C#CP(C)C with S (hydrogen sulfide)", "energy_gained_on_contact_ev": 0.141}
{"pair": "CCCOC with Cc1ccccc1 (toluene)", "energy_gained_on_contact_ev": 0.152}
{"pair": "CC(=O)/C=C/Cl with C#C (acetylene)", "energy_gained_on_contact_ev": 0.154}
{"pair": "CS (methanethiol) with NC=O (formamide)", "energy_gained_on_contact_ev": 0.268}
{"pair": "CCC(=O)SC with c1cc[nH]c1 (pyrrole)", "energy_gained_on_contact_ev": 0.297}
{"pair": "O=C[O-] (formate) with c1ccccc1 (benzene)", "energy_gained_on_contact_ev": 0.456}